**Reaction thermochemistry (computed, isolated molecules, 298.15 K, machine-learned potential, ±0.9 kcal/mol)**

reaction	reaction enthalpy (kcal/mol)	Gibbs energy of reaction (kcal/mol)
CN(C)CC=Cc1cccc(CO)c1 + BrBr (bromine) → CN(C)CC(Br)C(Br)c1cccc(CO)c1	-25.5	-13.1
CN(C)CC=Cc1cccc(CO)c1 + Br (hydrogen bromide) → CN(C)CC(Br)Cc1cccc(CO)c1	-16.3	-4.4
CN(C)CC=Cc1cccc(Cl)c1 + O[N+](=O)[O-] (nitric acid) → CN(C)CC=Cc1ccc([N+](=O)[O-])c(Cl)c1 + O (water)	-23.5	-22.0
CN(C)CC=Cc1cccc(Cl)c1 + Cl (hydrogen chloride) → CN(C)CCC(Cl)c1cccc(Cl)c1	-13.3	-1.7
CN(C)CC=Cc1cccc(F)c1 + O[N+](=O)[O-] (nitric acid) → CN(C)CC=Cc1cccc(F)c1[N+](=O)[O-] + O (water)	-21.0	-19.3
CN(C)CC=Cc1cccc(F)c1 + C=CC=C (1,3-butadiene) → CN(C)CC1CC=CCC1c1cccc(F)c1	-37.4	-21.5
CN(C)CC=Cc1cccc(O)c1 + ClCl (chlorine) → CN(C)CC=Cc1ccc(Cl)c(O)c1 + Cl (hydrogen chloride)	-30.7	-29.9
CN(C)CC=Cc1cccc(O)c1 + ClCl (chlorine) → CN(C)CC=Cc1cc(O)cc(Cl)c1 + Cl (hydrogen chloride)	-29.2	-28.6
CN(C)c1cccc(C=CCC(C)(C)C)c1 + O[N+](=O)[O-] (nitric acid) → CN(C)c1cccc(C=CCC(C)(C)C)c1[N+](=O)[O-] + O (water)	-24.6	-22.6
CN(C)c1cccc(C=CCC(C)(C)C)c1 + ClCl (chlorine) → CN(C)c1cccc(C=CC(Cl)C(C)(C)C)c1 + Cl (hydrogen chloride)	-30.6	-29.8
CN(C)c1cccc(C=CCC(N)=O)c1 + ClCl (chlorine) → CN(CCl)c1cccc(C=CCC(N)=O)c1 + Cl (hydrogen chloride)	-33.1	-32.3
CN(C)c1cccc(C=CCC(N)=O)c1 + Cl (hydrogen chloride) → CN(C)c1cccc(CC(Cl)CC(N)=O)c1	-13.5	-1.6
CN(C)c1cccc(C=CCC2CC2)c1 + ClCl (chlorine) → CN(C)c1cccc(C=CCC2CC2Cl)c1 + Cl (hydrogen chloride)	-28.6	-27.5
CN(C)c1cccc(C=CCC2CC2)c1 + ClCl (chlorine) → CN(C)c1cc(Cl)cc(C=CCC2CC2)c1 + Cl (hydrogen chloride)	-30.3	-29.8
CN(C)c1cccc(C=CCF)c1 + Cl (hydrogen chloride) → CN(C)c1cccc(CC(Cl)CF)c1	-13.9	-2.1
CN(C)c1cccc(C=CCF)c1 + C (methane) → C=Cc1cccc(N(C)C)c1 + CCF	3.4	1.5